Geometry, computed (gas phase, Å, at the energy minimum)

26
C9H14O3
C 3.252 1.640 -1.317
C -3.731 -1.591 -0.719
H 1.900 1.690 1.010
H -1.302 0.338 0.365
H -4.151 -0.611 -0.535
H 3.958 1.198 -2.023
H 1.317 -0.670 1.566
H 1.771 0.105 -1.576
H -2.598 -3.198 -0.003
C -2.690 -1.648 1.560
O -0.503 -2.192 2.346
H 2.950 -0.196 -0.300
C -3.010 -2.218 0.209
H -3.203 -0.693 1.684
C 0.675 -0.020 0.980
C 2.331 0.574 -0.765
O 0.347 1.925 -0.330
H 0.799 2.482 -0.973
H 3.818 2.100 -0.503
O 2.455 2.628 -1.976
H -3.922 -2.043 -1.681
H 3.021 3.344 -2.263
C 1.334 1.111 0.264
C -1.192 -1.438 1.688
H -2.995 -2.331 2.351
C -0.632 -0.286 0.939
SMILES: C=CCC(=O)/C=C/[C@H](O)CCO

26
C9H14O3
H 1.144 4.133 1.663
C -0.152 -1.589 -1.064
C -1.001 -2.773 -1.456
H 2.437 2.910 -0.486
H -0.504 -3.687 -1.120
H 2.050 1.774 1.902
C -2.388 -2.727 -0.871
C -2.944 -1.673 -0.278
H -2.965 -3.638 -0.977
C 0.316 -1.542 0.338
O 1.851 1.026 -0.631
H -0.140 1.170 -0.126
H 1.070 -0.525 1.988
C 0.751 -0.434 0.955
H 0.267 -2.472 0.891
C 1.153 3.411 0.848
C 1.101 1.999 1.411
H 1.533 0.482 -1.366
H -1.054 -2.806 -2.544
O 2.328 3.662 0.106
C 0.823 0.949 0.352
H 0.259 3.592 0.238
H -2.416 -0.736 -0.154
H -3.955 -1.720 0.097
H 0.311 1.937 2.165
O 0.126 -0.723 -1.880
SMILES: C=CCC(=O)/C=C\[C@H](O)CCO

28
C8H11FN4O3S
N -1.803 0.242 4.215
H 2.597 0.416 0.030
C 0.588 -0.027 -0.594
H 1.440 1.670 0.428
S 1.389 -1.971 3.963
C 0.191 -0.738 3.614
H 1.948 0.054 -3.324
H 0.637 -2.539 4.912
C -0.626 1.066 2.444
N 1.497 0.035 1.724
O 0.103 -0.501 -3.989
H -2.289 -1.462 -3.650
H 0.479 1.684 -1.881
C 1.583 0.593 0.378
N -0.873 -0.671 4.412
C 0.721 0.618 -1.967
H -0.431 0.114 -0.233
H 0.777 -1.099 -0.683
C 0.396 0.123 2.523
O 2.030 0.464 -2.453
F -0.585 2.006 1.500
C -2.482 -0.406 -3.485
H 2.026 -0.813 1.853
O -1.518 0.135 -2.568
C -0.253 0.018 -2.959
H -2.432 0.124 -4.432
H -3.445 -0.259 -3.011
N -1.667 1.120 3.235
SMILES: COC(=O)[C@H](O)CCNc1c(F)nnnc1S